Computed deprotonation enthalpies (gas phase, 298.15 K, ±0.5 kcal/mol):

**CSc1cc(C=O)[nH]n1**

| ion formed | atom | deprotonation enthalpy (kcal/mol) |
| --- | --- | --- |
| CSc1cc(C=O)[n-]n1 | N | 335.4 |

**C#CCNC(=O)OCCC**

| ion formed | atom | deprotonation enthalpy (kcal/mol) |
| --- | --- | --- |
| C#CC[N-]C(=O)OCCC | N | 354.8 |
| [C-]#CCNC(=O)OCCC | C | 370.3 |